Distorted molecules: computed positions (Å) and forces (eV/Å, ±0.009); atoms in the order of the SMILES, hydrogens last

NC/N=C\C=C/Br:

Energy above the relaxed shape: 0.144 eV

14
positions, forces
N 0.184 -0.350 2.893 0.245 -0.251 -0.209
C -0.005 0.072 1.518 -0.450 -0.136 0.104
N 0.407 -0.972 0.561 -0.105 1.134 -1.326
C 0.309 -0.658 -0.705 -0.125 -1.867 1.089
C -0.272 0.519 -1.290 0.169 1.380 -1.129
C -0.370 0.758 -2.637 -0.262 0.319 1.786
Br 0.127 -0.432 -3.972 0.071 -0.187 -0.205
H -0.331 -1.223 3.051 0.328 0.486 -0.137
H 1.174 -0.584 2.977 -0.369 -0.045 0.225
H 0.579 0.989 1.342 -0.161 -0.271 0.139
H -1.078 0.314 1.378 0.488 -0.108 0.013
H 0.588 -1.466 -1.395 0.056 0.405 0.158
H -0.549 1.351 -0.621 -0.027 -0.508 -0.533
H -0.781 1.697 -3.003 0.141 -0.349 0.024

Bond to hydrogen, length, relaxed length, force on H away from its neighbour:
N1–H8 1.026 1.012 -0.599
N1–H9 1.021 1.012 -0.329
C2–H10 1.101 1.092 -0.333
C2–H11 1.109 1.092 -0.497
C4–H12 1.099 1.087 -0.383
C5–H13 1.103 1.083 -0.700
C6–H14 1.088 1.077 -0.362

CC[C@@H](F)CC(N)=O:

Energy above the relaxed shape: 0.922 eV

18
positions, forces
C 1.332 1.527 0.802 -2.164 0.823 0.579
C -0.012 0.791 1.099 0.538 -1.539 1.318
C 0.020 -0.734 0.833 4.839 1.270 1.828
F -1.100 -1.320 1.192 -3.224 -1.005 0.176
C 0.426 -1.008 -0.561 -0.610 -3.415 -2.418
C -0.465 -0.356 -1.625 0.044 -1.815 3.036
N -1.774 -0.751 -1.596 -0.597 -0.388 0.805
O 0.053 0.424 -2.340 0.302 2.233 -2.650
H 2.079 1.049 1.436 0.259 0.401 -0.203
H 1.572 1.462 -0.275 0.026 0.268 0.692
H 1.092 2.609 1.140 1.056 -1.653 -0.740
H -0.849 1.132 0.547 -0.699 0.862 -0.716
H -0.294 0.856 2.174 0.307 0.355 -0.612
H 0.777 -1.230 1.551 -0.472 0.986 -1.150
H 1.464 -0.767 -0.860 -0.622 0.079 0.711
H 0.304 -2.158 -0.784 0.382 1.827 0.665
H -2.125 -1.253 -0.753 0.616 0.754 -1.225
H -2.440 -0.178 -2.085 0.018 -0.043 -0.093

Bond to hydrogen, length, relaxed length, force on H away from its neighbour:
C1–H9 1.090 1.091 -0.116
C1–H10 1.105 1.089 -0.684
C1–H11 1.159 1.089 -1.978
C2–H12 1.059 1.092 1.203
C2–H13 1.113 1.091 -0.648
C3–H14 1.155 1.091 -1.447
C5–H15 1.107 1.087 -0.758
C5–H16 1.178 1.091 -1.949
N7–H17 1.042 1.004 -1.562
N7–H18 1.005 1.005 0.009

CC(=O)/C=C\[C@@H](O)C(=O)O:

Energy above the relaxed shape: 3.142 eV

18
positions, forces
C 2.126 0.392 -2.005 0.090 -4.737 -0.734
C 1.370 0.205 -0.782 -3.066 -1.423 2.355
O 1.609 0.638 0.359 0.774 0.060 -2.666
C 0.115 -0.684 -0.949 5.556 -0.763 -3.834
C -0.971 -0.603 -0.323 -4.026 1.577 5.923
C -1.323 0.311 0.938 -1.148 4.442 -4.234
O -2.789 0.705 0.898 2.561 -2.342 1.313
C -0.992 -0.063 2.355 7.930 -0.170 -7.868
O -1.822 -0.548 2.946 -4.069 -2.277 6.053
O 0.437 -0.243 2.335 -3.574 -0.669 4.356
H 2.541 -0.722 -2.290 -0.952 2.458 0.740
H 1.566 0.654 -2.868 -0.502 0.631 -0.458
H 2.936 0.926 -1.756 2.964 2.371 0.128
H 0.197 -1.460 -1.760 -0.116 1.096 0.624
H -1.829 -1.145 -0.513 -1.378 -1.438 -0.845
H -0.833 1.262 0.580 -0.148 -0.594 1.082
H -2.936 0.168 1.720 -1.408 0.827 -0.817
H 0.757 -0.064 1.463 0.512 0.955 -1.121

Bond to hydrogen, length, relaxed length, force on H away from its neighbour:
C1–H11 1.222 1.090 -2.736
C1–H12 1.062 1.090 0.793
C1–H13 1.002 1.084 3.693
C4–H14 1.125 1.082 -1.214
C5–H15 1.032 1.083 2.055
C6–H16 1.128 1.092 -0.908
O7–H17 0.993 0.968 -0.915
O10–H18 0.946 0.983 1.387

C=C[C@@H](OC)OC/C=C\OC:

Energy above the relaxed shape: 0.383 eV

25
positions, forces
C -0.453 2.431 -2.486 0.015 0.024 -0.013
C -0.041 2.313 -1.227 0.001 0.020 -0.015
C -0.184 1.076 -0.389 -0.017 -0.040 -0.017
O -0.702 1.368 0.890 -0.012 0.005 0.013
C -2.005 1.928 0.867 0.014 0.016 0.013
O -0.967 0.145 -1.077 -0.030 0.088 0.016
C -0.910 -1.161 -0.495 -0.207 0.061 -0.244
C 0.387 -1.838 -0.796 -2.802 1.302 -1.700
C 1.171 -2.178 0.157 6.247 -3.009 0.054
O 1.037 -2.073 1.459 -1.156 0.554 1.623
C 2.176 -2.310 2.269 0.070 -0.047 -0.233
H -0.942 1.610 -2.989 -0.005 -0.002 0.007
H -0.303 3.351 -3.033 -0.004 -0.020 0.010
H 0.452 3.137 -0.725 -0.006 -0.010 0.000
H 0.802 0.653 -0.174 0.003 0.010 -0.005
H -2.016 2.892 0.356 0.002 0.000 -0.005
H -2.712 1.261 0.375 -0.009 -0.017 -0.012
H -2.295 2.066 1.904 0.001 -0.002 0.000
H -1.072 -1.097 0.581 0.002 -0.002 -0.021
H -1.740 -1.702 -0.944 -0.061 0.022 0.004
H 0.644 -2.014 -1.831 0.128 -0.062 0.159
H 2.202 -2.706 -0.134 -2.087 1.066 0.482
H 1.861 -2.171 3.298 -0.048 0.008 -0.040
H 2.973 -1.604 2.035 -0.012 0.006 -0.026
H 2.542 -3.330 2.136 -0.028 0.029 -0.051

Bond to hydrogen, length, relaxed length, force on H away from its neighbour:
C1–H12 1.080 1.080 0.001
C1–H13 1.081 1.081 -0.023
C2–H14 1.084 1.084 -0.010
C3–H15 1.094 1.094 -0.002
C5–H16 1.091 1.091 0.002
C5–H17 1.089 1.089 0.022
C5–H18 1.086 1.086 -0.001
C7–H19 1.090 1.090 -0.021
C7–H20 1.088 1.088 0.034
C8–H21 1.081 1.081 -0.112
C9–H22 1.194 1.086 -2.390
C11–H23 1.085 1.085 -0.023
C11–H24 1.090 1.090 0.001
C11–H25 1.092 1.092 -0.030